**Calculated conformers (gas phase, atoms numbered as in the SMILES, hydrogens last, ±0.1 kcal/mol)**

CC(C)(C)C[SiH2]B(O)O:

| conformer | shape | relative energy (kcal/mol) |
| --- | --- | --- |
| 1 | C1-C2-C5-Si6 170°; C2-C5-Si6-B7 -76°; C5-Si6-B7-O8 142°; Si6-B7-O8-H23 -1°; Si6-B7-O9-H24 -179° | 0.00 |
| 2 | C1-C2-C5-Si6 67°; C2-C5-Si6-B7 -171°; C5-Si6-B7-O8 40°; Si6-B7-O8-H23 179°; Si6-B7-O9-H24 1° | 0.20 |
| 3 | C1-C2-C5-Si6 -48°; C2-C5-Si6-B7 -50°; C5-Si6-B7-O8 81°; Si6-B7-O8-H23 179°; Si6-B7-O9-H24 -1° | 0.64 |
| 4 | C1-C2-C5-Si6 170°; C2-C5-Si6-B7 -77°; C5-Si6-B7-O8 -39°; Si6-B7-O8-H23 -178°; Si6-B7-O9-H24 179° | 3.28 |

CC(C)(C)C[SiH2]C(C)(C)C:

| conformer | shape | relative energy (kcal/mol) |
| --- | --- | --- |
| 1 | C1-C2-C5-Si6 -51°; C2-C5-Si6-C7 -164°; C5-Si6-C7-C8 -55° | 0.00 |
| 2 | C1-C2-C5-Si6 61°; C2-C5-Si6-C7 -180°; C5-Si6-C7-C8 180° | 0.04 |
| 3 | C1-C2-C5-Si6 59°; C2-C5-Si6-C7 127°; C5-Si6-C7-C8 60° | 0.56 |

CC(C)(C)C[SiH2]C=O:

| conformer | shape | relative energy (kcal/mol) |
| --- | --- | --- |
| 1 | C1-C2-C5-Si6 71°; C2-C5-Si6-C7 87°; C5-Si6-C7-O8 12° | 0.00 |
| 2 | C1-C2-C5-Si6 -54°; C2-C5-Si6-C7 -166°; C5-Si6-C7-O8 5° | 0.42 |
| 3 | C1-C2-C5-Si6 -61°; C2-C5-Si6-C7 -179°; C5-Si6-C7-O8 0° | 0.42 |